## Calculated isomers of C7H10O2 (isolated molecules, 298.15 K, machine-learned potential, ±0.19 kcal/mol)

isomer: ΔH relative to the lowest isomer listed (kcal/mol)
- C=C/C=C/C(=O)COC: 0.0
- C=C/C=C\C(=O)COC: 1.9